## Deprotonation enthalpies (computed, isolated molecules, 298.15 K, ±3 kJ/mol)

### CC(C)(C)C1CCC(=O)C(c2ccccc2)C1

ion formed: atom | deprotonation enthalpy (kJ/mol)
CC(C)(C)C1CCC(=O)[C-](c2ccccc2)C1: C | 1463.9
CC(C)(C)C1C[CH-]C(=O)C(c2ccccc2)C1: C | 1512.0

### CS(=O)(=O)c1cccc(CCS)c1

CS(=O)(=O)c1cccc(CC[S-])c1: S | 1424.4
[CH2-]S(=O)(=O)c1cccc(CCS)c1: C | 1511.6